Calculated geometry (gas phase, Å, at the energy minimum):

**N#Cc1cccc(C(F)(F)F)c1C1CC1, C11H8F3N**

23
C11H8F3N
H 2.407 0.369 -0.781
H 3.265 -0.447 0.601
C -0.179 -0.205 0.128
H -1.813 2.775 0.338
C 1.095 -0.890 0.492
C -1.053 -2.316 -0.802
C -2.620 1.025 -0.597
C 1.827 -1.743 -0.509
H -3.158 -0.897 -1.393
F 1.566 2.385 0.413
C 0.561 1.974 1.198
C 2.419 -0.439 -0.068
C -0.444 1.136 0.446
H -3.546 1.503 -0.878
C -1.200 -0.915 -0.523
C -1.643 1.741 0.082
H 1.435 -1.788 -1.513
F 1.101 1.318 2.227
F -0.005 3.079 1.698
N -0.993 -3.449 -1.034
C -2.404 -0.309 -0.890
H 2.257 -2.665 -0.152
H 1.125 -1.241 1.515

Rotational constants (GHz): 0.932, 0.536, 0.374

**NC(=O)c1cccc(C(N)=O)c1C(F)(F)F, C9H7F3N2O2**

23
C9H7F3N2O2
C -1.513 -0.949 -1.704
F 2.361 0.828 0.773
C -0.541 -0.012 -2.030
N 2.135 1.276 -2.423
C -0.818 -0.860 0.607
C -1.105 -1.375 1.996
C 1.187 0.500 1.314
C 1.243 1.605 -1.450
N -1.389 -0.429 2.924
H -1.213 0.543 2.753
H -2.164 -1.344 -2.470
O -1.175 -2.567 2.216
H -0.442 0.346 -3.045
H -1.504 -0.737 3.873
C -1.650 -1.366 -0.391
H 2.343 0.313 -2.607
C 0.187 0.053 0.273
H 2.825 1.968 -2.660
F 1.437 -0.474 2.195
H -2.397 -2.096 -0.114
C 0.306 0.496 -1.050
O 1.132 2.722 -0.992
F 0.755 1.560 2.012

Rotational constants (GHz): 0.811, 0.492, 0.353

**NC(=O)c1cccc(N)c1Cc1ccccc1, C14H14N2O**

31
C14H14N2O
H 1.957 2.617 -3.523
H 0.104 -1.722 1.599
H -0.388 -3.651 -1.310
C -1.190 1.248 1.088
C 0.631 -0.472 -0.642
H -0.673 0.533 4.850
H 0.162 -0.384 -4.019
C -0.823 0.735 3.798
H -1.319 1.465 0.037
C 0.181 0.430 2.883
N 1.684 1.672 -3.324
H 1.556 1.271 0.184
C -0.112 -2.621 -1.498
H -0.130 -3.234 0.953
H 1.878 -0.227 1.055
H -0.443 -2.751 -3.607
N 0.357 -2.357 0.858
C 0.268 -1.814 -0.424
C -2.193 1.553 2.000
C 0.009 0.680 1.522
O 0.456 2.380 -1.567
H 2.183 0.916 -3.751
C 0.586 0.022 -1.951
C 0.213 -0.795 -3.021
C -0.137 -2.117 -2.788
C -2.015 1.295 3.357
H -3.116 1.996 1.652
C 0.898 1.460 -2.233
C 1.106 0.345 0.534
H 1.111 -0.005 3.229
H -2.799 1.531 4.063

Rotational constants (GHz): 0.759, 0.352, 0.278

**NCc1c(Br)cccc1[N+](=O)[O-], C7H7BrN2O2**

19
C7H7BrN2O2
N -0.109 -1.260 1.837
O -0.733 -2.244 2.201
H -0.073 -0.211 -3.343
H -0.054 -2.998 -0.073
O 0.577 -0.554 2.565
C -0.053 -1.740 -1.830
N 0.876 2.235 1.324
H 0.013 -2.556 -2.534
H 1.323 2.601 0.493
H 1.506 1.569 1.750
C -0.101 -0.429 -2.286
C -0.153 -0.922 0.408
H -0.842 1.228 1.894
C -0.086 -1.994 -0.468
H -1.037 2.305 0.529
C -0.195 0.614 -1.374
C -0.233 0.415 0.009
C -0.371 1.571 0.977
Br -0.256 2.371 -2.078

Rotational constants (GHz): 1.243, 0.462, 0.351